Calculated positions (bohr) and forces (hartree/bohr, ±0.00018), distorted molecules. Atoms in the order of the SMILES, hydrogens last

# CP(C)(=O)/C=C\CO

Energy above the relaxed shape: 0.3041 hartree

C1: at (-3.357, 2.110, 0.362); force (0.1994, 0.3075, 0.1149)
P2: at (0.157, 2.030, 0.005); force (-0.0723, -0.0912, 0.0496)
C3: at (1.451, 3.980, 2.369); force (0.0888, 0.0151, -0.1132)
O4: at (0.877, 2.121, -2.603); force (0.0325, 0.0320, -0.0536)
C5: at (0.738, -1.308, 1.120); force (-0.0068, 0.3325, 0.2250)
C6: at (1.097, -3.259, 0.278); force (0.0208, -0.4087, -0.1818)
C7: at (0.200, -4.293, -2.630); force (0.0522, 0.1282, 0.0311)
O8: at (-1.365, -2.138, -3.840); force (-0.0343, -0.1301, 0.0329)
H9: at (-3.914, 1.143, -0.734); force (-0.1407, -0.2409, -0.2588)
H10: at (-3.734, 4.181, -0.273); force (-0.0029, -0.0328, 0.0150)
H11: at (-3.708, 1.867, 2.099); force (-0.0377, -0.0205, 0.1300)
H12: at (0.919, 3.492, 4.197); force (-0.0198, 0.0147, 0.0317)
H13: at (3.701, 3.212, 2.156); force (-0.0567, 0.0300, 0.0076)
H14: at (1.285, 5.895, 0.847); force (0.0056, -0.0381, 0.0693)
H15: at (1.505, -1.309, 3.420); force (-0.0229, 0.0102, -0.0558)
H16: at (1.716, -5.338, 1.217); force (-0.0101, 0.0644, -0.0123)
H17: at (-0.537, -6.086, -2.419); force (-0.0325, -0.0281, -0.0045)
H18: at (2.162, -4.381, -3.381); force (-0.0188, -0.0033, -0.0141)
H19: at (-0.270, -0.890, -4.183); force (0.0562, 0.0592, -0.0130)

Bond to hydrogen, length, relaxed length, force on H away from its neighbour:
C1–H9 1.564 2.057 0.3804
C1–H10 2.199 2.057 -0.0347
C1–H11 1.789 2.058 0.1364
C3–H12 1.965 2.058 0.0312
C3–H13 2.387 2.056 -0.0638
C3–H14 2.452 2.057 -0.0732
C5–H15 2.425 2.050 -0.0602
C6–H16 2.364 2.054 -0.0642
C7–H17 1.950 2.063 0.0376
C7–H18 2.103 2.073 -0.0124
O8–H19 1.695 1.842 0.0825

# N#C[C@@H]1C(=O)OC[C@@H]1[SiH3]

Energy above the relaxed shape: 0.0401 hartree

N1: at (-4.843, 2.240, -0.863); force (-0.0460, 0.0019, 0.0061)
C2: at (-2.711, 2.100, -1.082); force (0.0210, 0.0103, -0.0009)
C3: at (-0.063, 1.863, -1.404); force (0.0168, -0.0984, 0.0013)
C4: at (0.385, 0.265, -3.810); force (0.0347, 0.0033, -0.1103)
O5: at (0.570, 1.070, -6.063); force (-0.0154, -0.0212, 0.0927)
O6: at (1.009, -2.245, -3.392); force (-0.0230, 0.0342, 0.0328)
C7: at (0.631, -2.687, -0.599); force (0.0555, -0.0037, -0.0478)
C8: at (1.167, -0.244, 0.566); force (-0.0164, 0.0635, 0.0007)
Si9: at (-0.016, 0.260, 3.809); force (-0.0234, -0.0339, 0.0307)
H10: at (0.989, 3.491, -1.578); force (0.0169, 0.0383, 0.0011)
H11: at (2.096, -4.061, -0.142); force (-0.0081, -0.0034, 0.0033)
H12: at (-1.184, -3.357, -0.400); force (-0.0402, -0.0163, 0.0090)
H13: at (3.157, 0.215, 0.612); force (0.0077, -0.0037, -0.0045)
H14: at (-2.857, -0.451, 4.059); force (0.0247, 0.0006, -0.0042)
H15: at (0.060, 2.797, 4.693); force (0.0062, 0.0217, 0.0003)
H16: at (1.626, -1.318, 5.585); force (-0.0109, 0.0071, -0.0102)

Bond to hydrogen, length, relaxed length, force on H away from its neighbour:
C3–H10 1.946 2.053 0.0411
C7–H11 2.060 2.051 -0.0028
C7–H12 1.945 2.061 0.0441
C8–H13 2.043 2.066 0.0066
Si9–H14 2.939 2.782 -0.0244
Si9–H15 2.688 2.783 0.0208
Si9–H16 2.888 2.787 -0.0163

# C(=C/OC[C@@H]1CO1)/Cc1ccccc1

Energy above the relaxed shape: 0.0542 hartree

C1: at (-0.458, -3.365, 1.857); force (0.0646, 0.0237, 0.0347)
C2: at (1.892, -3.035, 2.854); force (-0.0848, 0.1041, 0.0113)
O3: at (2.429, -0.611, 4.124); force (-0.0318, -0.0605, -0.0206)
C4: at (4.962, 0.009, 4.271); force (-0.0282, 0.0256, -0.0499)
C5: at (5.733, 1.590, 1.998); force (0.0581, -0.0236, 0.0340)
C6: at (4.032, 2.837, 0.386); force (-0.0534, 0.0588, 0.0014)
O7: at (5.030, 0.659, -0.496); force (0.0254, -0.0444, -0.0003)
C8: at (-2.538, -1.565, 1.880); force (-0.0190, 0.0210, -0.0037)
C9: at (-3.294, -0.652, -0.804); force (0.0097, -0.0045, 0.0329)
C10: at (-1.419, -0.267, -2.526); force (0.0584, -0.0056, -0.0605)
C11: at (-2.004, 0.640, -5.038); force (-0.0256, 0.0011, 0.0668)
C12: at (-4.495, 1.420, -5.464); force (0.0435, -0.0049, -0.0402)
C13: at (-6.342, 1.092, -3.766); force (-0.0179, -0.0194, 0.0445)
C14: at (-5.737, 0.000, -1.395); force (-0.0144, 0.0169, -0.0097)
H15: at (-0.671, -5.120, 1.086); force (-0.0120, -0.0443, -0.0237)
H16: at (3.346, -4.220, 2.772); force (0.0577, -0.0491, -0.0021)
H17: at (5.087, 1.096, 5.891); force (0.0125, 0.0243, 0.0340)
H18: at (6.138, -1.541, 4.357); force (0.0266, -0.0385, 0.0056)
H19: at (7.802, 2.132, 2.320); force (-0.0298, 0.0005, -0.0182)
H20: at (1.981, 2.797, 0.862); force (0.0162, 0.0018, -0.0048)
H21: at (4.697, 4.496, -0.582); force (-0.0031, 0.0090, -0.0026)
H22: at (-2.080, 0.074, 3.111); force (-0.0025, -0.0093, -0.0097)
H23: at (-4.141, -2.532, 2.734); force (-0.0059, 0.0031, 0.0002)
H24: at (0.655, -0.850, -2.111); force (-0.0398, 0.0124, -0.0045)
H25: at (-0.693, 1.118, -6.432); force (0.0256, -0.0023, -0.0149)
H26: at (-4.810, 2.172, -7.328); force (-0.0093, 0.0041, -0.0020)
H27: at (-8.237, 1.565, -4.271); force (-0.0101, 0.0040, 0.0036)
H28: at (-7.077, -0.099, 0.130); force (-0.0105, -0.0037, -0.0018)

Bond to hydrogen, length, relaxed length, force on H away from its neighbour:
C1–H15 1.929 2.044 0.0511
C2–H16 1.878 2.048 0.0758
C4–H17 1.955 2.060 0.0425
C4–H18 1.948 2.068 0.0470
C5–H19 2.163 2.053 -0.0311
C6–H20 2.106 2.043 -0.0169
C6–H21 2.033 2.044 0.0076
C8–H22 2.100 2.063 -0.0135
C8–H23 2.058 2.063 0.0032
C10–H24 2.194 2.045 -0.0418
C11–H25 1.972 2.045 0.0270
C12–H26 2.035 2.043 0.0048
C13–H27 2.017 2.043 0.0095
C14–H28 2.032 2.048 0.0058

# C=C[C@@H](C)C[C@H](C=C)[C@H]1CO1

Energy above the relaxed shape: 0.2174 hartree

C1: at (-0.118, 0.472, -5.352); force (-0.0074, -0.0115, 0.0231)
C2: at (0.659, 2.232, -3.617); force (-0.0449, -0.0127, 0.0125)
C3: at (2.236, 1.490, -1.294); force (0.0606, 0.0281, -0.1121)
C4: at (4.404, 3.581, -1.343); force (0.1106, -0.3135, -0.0393)
C5: at (0.935, 1.389, 0.971); force (0.0141, 0.0432, 0.1048)
C6: at (-1.037, -0.434, 1.581); force (0.1256, -0.0858, -0.1221)
C7: at (-2.244, -0.049, 3.642); force (-0.1913, 0.0232, 0.1750)
C8: at (-4.931, 0.055, 3.795); force (0.0255, 0.0297, 0.0598)
C9: at (0.082, -3.260, 1.526); force (-0.0057, 0.1176, -0.0044)
C10: at (-1.154, -5.327, 0.762); force (-0.1455, -0.0908, -0.0435)
O11: at (0.583, -4.299, -0.872); force (0.0116, 0.0062, -0.0341)
H12: at (-1.633, 1.157, -6.595); force (0.0115, -0.0115, -0.0036)
H13: at (0.271, -1.765, -5.198); force (-0.0024, 0.0613, -0.0052)
H14: at (-0.447, 4.185, -3.449); force (0.0306, -0.0404, -0.0109)
H15: at (3.060, -0.302, -1.808); force (0.0090, -0.0068, -0.0009)
H16: at (3.987, 5.167, -1.158); force (-0.0763, 0.2563, 0.0234)
H17: at (5.892, 3.054, 0.080); force (-0.0160, 0.0073, -0.0044)
H18: at (5.512, 3.083, -3.181); force (-0.0230, 0.0221, 0.0268)
H19: at (0.221, 3.297, 1.125); force (-0.0168, 0.0089, 0.0115)
H20: at (2.331, 1.365, 2.610); force (-0.0089, -0.0020, -0.0164)
H21: at (-2.258, -0.350, 0.182); force (-0.0616, -0.0042, -0.0776)
H22: at (-1.406, -0.132, 5.455); force (0.0156, 0.0017, 0.0171)
H23: at (-6.199, 0.426, 2.215); force (0.0083, -0.0089, -0.0024)
H24: at (-6.014, 0.463, 5.862); force (0.0371, -0.0163, -0.0597)
H25: at (1.591, -3.400, 2.617); force (0.0658, -0.0068, 0.0574)
H26: at (-3.408, -5.267, 0.198); force (0.0544, 0.0136, 0.0085)
H27: at (-0.986, -7.288, 1.199); force (0.0194, -0.0080, 0.0168)

Bond to hydrogen, length, relaxed length, force on H away from its neighbour:
C1–H12 2.076 2.040 -0.0100
C1–H13 2.276 2.046 -0.0610
C2–H14 2.251 2.056 -0.0509
C3–H15 2.038 2.062 0.0098
C4–H16 1.650 2.063 0.2682
C4–H17 2.125 2.059 -0.0160
C4–H18 2.203 2.059 -0.0389
C5–H19 2.043 2.067 0.0150
C5–H20 2.153 2.071 -0.0182
C6–H21 1.859 2.065 0.0987
C7–H22 1.999 2.053 0.0220
C8–H23 2.060 2.046 -0.0049
C8–H24 2.369 2.042 -0.0719
C9–H25 1.867 2.054 0.0872
C10–H26 2.324 2.048 -0.0545
C10–H27 2.016 2.044 0.0130

# O=C(O)C[C@@H]1COC(=O)[C@H]1[C@@H]1CO1

Energy above the relaxed shape: 0.0546 hartree

O1: at (4.475, 3.240, 2.975); force (-0.0003, -0.0018, 0.0252)
C2: at (3.218, 1.625, 3.939); force (0.0052, -0.0465, 0.0281)
O3: at (3.527, 0.402, 6.425); force (0.0206, 0.0583, -0.0458)
C4: at (1.241, 0.150, 2.669); force (-0.0294, -0.0337, -0.0119)
C5: at (0.715, 1.079, 0.009); force (-0.0197, 0.0144, 0.0108)
C6: at (-0.344, 3.861, -0.015); force (0.0190, -0.0203, -0.0411)
O7: at (-1.772, 4.098, -2.398); force (0.0103, -0.0151, 0.0222)
C8: at (-2.308, 1.744, -3.188); force (-0.0193, -0.0149, -0.0205)
O9: at (-3.573, 1.331, -5.030); force (0.0035, 0.0042, -0.0017)
C10: at (-1.332, -0.303, -1.443); force (-0.0241, -0.0117, 0.0178)
C11: at (-0.594, -2.894, -2.601); force (0.0473, 0.1588, -0.0799)
C12: at (-2.212, -4.923, -2.995); force (-0.0715, 0.0068, 0.0326)
O13: at (-0.396, -4.695, -0.987); force (0.0201, -0.0897, 0.0558)
H14: at (4.916, 1.446, 7.056); force (-0.0061, -0.0118, 0.0084)
H15: at (1.670, -1.963, 2.717); force (0.0038, 0.0290, -0.0025)
H16: at (-0.524, 0.174, 3.778); force (0.0056, 0.0059, -0.0007)
H17: at (2.399, 1.007, -1.092); force (0.0170, 0.0026, -0.0090)
H18: at (-1.563, 4.206, 1.518); force (-0.0165, 0.0052, 0.0195)
H19: at (1.115, 5.248, -0.198); force (0.0074, 0.0066, 0.0075)
H20: at (-2.990, -0.729, -0.152); force (0.0152, 0.0060, -0.0093)
H21: at (1.002, -2.442, -4.079); force (-0.0220, -0.0193, 0.0262)
H22: at (-2.035, -6.153, -4.471); force (0.0202, -0.0355, -0.0309)
H23: at (-4.190, -4.801, -2.340); force (0.0136, 0.0024, -0.0011)

Bond to hydrogen, length, relaxed length, force on H away from its neighbour:
O3–H14 1.849 1.824 -0.0084
C4–H15 2.157 2.061 -0.0277
C4–H16 2.085 2.064 -0.0050
C5–H17 2.013 2.064 0.0190
C6–H18 1.989 2.065 0.0260
C6–H19 2.021 2.047 0.0092
C10–H20 2.144 2.070 -0.0185
C11–H21 2.222 2.052 -0.0372
C12–H22 1.929 2.043 0.0481
C12–H23 2.087 2.046 -0.0131

# C=C[C@@H]1CC[C@@H](C#CC)C1=O

Energy above the relaxed shape: 0.1245 hartree

C1: at (-7.254, -1.624, -0.852); force (0.0006, -0.0002, 0.0000)
C2: at (-5.378, -0.122, -1.600); force (-0.0002, 0.0002, 0.0000)
C3: at (-2.633, -0.761, -1.421); force (0.0006, -0.0014, -0.0011)
C4: at (-1.849, -3.033, 0.174); force (-0.0005, -0.0003, -0.0003)
C5: at (0.940, -2.525, 0.756); force (-0.0097, -0.0116, -0.0011)
C6: at (1.003, 0.309, 1.360); force (-0.2380, -0.1223, 0.0276)
C7: at (3.037, 1.344, 1.160); force (0.4811, 0.2420, -0.0532)
C8: at (5.466, 2.559, 0.839); force (-0.2086, -0.1051, 0.0266)
C9: at (7.900, 3.816, 0.520); force (-0.0006, 0.0007, 0.0007)
C10: at (-1.055, 1.421, -0.368); force (-0.0177, 0.0023, -0.0054)
O11: at (-1.375, 3.623, -0.810); force (0.0025, -0.0036, 0.0013)
H12: at (-9.199, -1.037, -1.032); force (-0.0002, 0.0001, 0.0000)
H13: at (-6.905, -3.472, -0.053); force (-0.0001, 0.0000, 0.0001)
H14: at (-5.792, 1.718, -2.395); force (-0.0001, 0.0001, -0.0001)
H15: at (-1.887, -1.023, -3.342); force (-0.0003, 0.0002, 0.0003)
H16: at (-2.147, -4.826, -0.784); force (-0.0002, -0.0001, -0.0002)
H17: at (-2.941, -3.057, 1.925); force (0.0001, -0.0001, 0.0000)
H18: at (2.096, -2.887, -0.912); force (0.0007, 0.0016, 0.0002)
H19: at (1.671, -3.667, 2.299); force (0.0003, 0.0013, 0.0003)
H20: at (0.283, 0.589, 3.283); force (-0.0107, -0.0038, 0.0045)
H21: at (9.166, 2.678, -0.630); force (0.0006, -0.0009, -0.0007)
H22: at (8.797, 4.138, 2.343); force (0.0004, 0.0001, 0.0006)
H23: at (7.652, 5.637, -0.405); force (-0.0002, 0.0006, -0.0003)

Bond to hydrogen, length, relaxed length, force on H away from its neighbour:
C1–H12 2.040 2.040 0.0002
C1–H13 2.043 2.043 0.0000
C2–H14 2.047 2.047 0.0001
C3–H15 2.077 2.077 -0.0004
C4–H16 2.055 2.055 0.0002
C4–H17 2.064 2.064 -0.0001
C5–H18 2.061 2.061 -0.0001
C5–H19 2.054 2.054 -0.0004
C6–H20 2.072 2.072 0.0074
C9–H21 2.054 2.054 0.0013
C9–H22 2.057 2.057 0.0007
C9–H23 2.057 2.057 0.0007

# C=C[C@@H](CC#N)S/C=C\CC

Energy above the relaxed shape: 0.3155 hartree

C1: at (-6.132, -1.397, -0.919); force (-0.0135, -0.1679, 0.1428)
C2: at (-4.991, 0.493, -1.472); force (0.0877, 0.2424, -0.0388)
C3: at (-3.169, 2.195, 0.208); force (0.0364, 0.0006, -0.0124)
C4: at (-2.286, 1.545, 2.895); force (-0.2699, -0.2689, -0.1461)
C5: at (-4.706, 0.962, 4.209); force (-0.1296, 0.1036, 0.1176)
N6: at (-6.675, 1.657, 5.464); force (0.1363, -0.0631, -0.0904)
S7: at (-0.055, 2.274, -1.424); force (-0.0392, 0.1672, 0.0089)
C8: at (0.561, -0.504, -1.801); force (0.0734, -0.2341, -0.0499)
C9: at (3.100, -1.524, -2.224); force (-0.0924, 0.0129, 0.0396)
C10: at (5.174, 0.007, -1.525); force (0.1383, -0.0409, -0.0160)
C11: at (6.956, -0.935, 0.712); force (0.0644, -0.0796, -0.1195)
H12: at (-5.398, -2.522, 1.158); force (-0.0313, 0.0300, -0.0654)
H13: at (-7.500, -2.202, -1.968); force (-0.0419, -0.0311, -0.0308)
H14: at (-5.498, 1.872, -3.111); force (0.0073, -0.0364, 0.0213)
H15: at (-3.600, 4.215, 0.401); force (-0.0146, -0.0060, -0.0190)
H16: at (-2.034, -0.776, 2.488); force (0.0279, 0.0539, 0.0141)
H17: at (-1.019, 2.354, 3.561); force (0.2055, 0.1353, 0.1173)
H18: at (-0.986, -2.065, -2.138); force (0.0257, 0.0356, 0.0095)
H19: at (3.468, -3.556, -2.063); force (-0.0112, 0.0065, -0.0136)
H20: at (5.136, 1.792, -0.958); force (-0.0360, 0.0853, 0.0119)
H21: at (6.800, 0.147, -3.034); force (-0.0350, -0.0042, 0.0121)
H22: at (8.793, -0.004, 0.936); force (-0.0135, 0.0095, -0.0019)
H23: at (6.101, -1.337, 2.295); force (-0.0480, -0.0129, 0.0886)
H24: at (7.820, -3.209, 0.019); force (-0.0268, 0.0622, 0.0201)

Bond to hydrogen, length, relaxed length, force on H away from its neighbour:
C1–H12 2.474 2.043 -0.0778
C1–H13 1.903 2.041 0.0603
C2–H14 2.201 2.046 -0.0403
C3–H15 2.074 2.063 -0.0046
C4–H16 2.370 2.060 -0.0522
C4–H17 1.644 2.056 0.2724
C8–H18 2.223 2.048 -0.0443
C9–H19 2.071 2.052 -0.0094
C10–H20 1.873 2.061 0.0856
C10–H21 2.223 2.066 -0.0341
C11–H22 2.072 2.057 -0.0079
C11–H23 1.844 2.060 0.1012
C11–H24 2.529 2.059 -0.0706